## Computed bond dissociation enthalpies (gas phase, 298.15 K, ±0.02 eV)

### NC(=O)CNC(=O)NCF

bond  radicals formed                           bond dissociation enthalpy (eV)
C-C   N[C]=O + [CH2]NC(=O)NCF                   3.609
C-H   NC(=O)[CH]NC(=O)NCF + hydrogen atom, [H]  3.671
C-N   [CH2]C(N)=O + [NH]C(=O)NCF                3.926
C-N   NC(=O)CN[C]=O + [NH]CF                    4.126
C-N   [NH]CC(N)=O + O=[C]NCF                    4.129
C-N   [NH]C(=O)NCC(N)=O + [CH2]F                4.210
C-H   NC(=O)CNC(=O)N[CH]F + hydrogen atom, [H]  4.293
C-N   amino radical, [NH2] + O=[C]CNC(=O)NCF    4.430
N-H   NC(=O)C[N]C(=O)NCF + hydrogen atom, [H]   4.518
N-H   NC(=O)CNC(=O)[N]CF + hydrogen atom, [H]   4.560
C-F   [CH2]NC(=O)NCC(N)=O + fluorine atom, [F]  4.780
N-H   [NH]C(=O)CNC(=O)NCF + hydrogen atom, [H]  4.939

### CN=C(CS(C)(=O)=O)c1cccs1

bond  radicals formed                                    bond dissociation enthalpy (eV)
C-S   [CH2]C(=NC)c1cccs1 + C[S](=O)=O                    2.631
C-S   CN=C(C[S](=O)=O)c1cccs1 + methyl radical, [CH3]    3.115
C-N   methyl radical, [CH3] + CS(=O)(=O)CC(=[N])c1cccs1  3.237
C-H   [CH2]N=C(CS(C)(=O)=O)c1cccs1 + hydrogen atom, [H]  3.503
C-C   CN=[C]c1cccs1 + [CH2]S(C)(=O)=O                    3.794
C-H   CN=C([CH]S(C)(=O)=O)c1cccs1 + hydrogen atom, [H]   4.148
C-H   [CH2]S(=O)(=O)CC(=NC)c1cccs1 + hydrogen atom, [H]  4.541
C-C   CN=[C]CS(C)(=O)=O + [c]1cccs1                      4.647
C-H   CN=C(CS(C)(=O)=O)c1[c]ccs1 + hydrogen atom, [H]    4.937
C-H   CN=C(CS(C)(=O)=O)c1c[c]cs1 + hydrogen atom, [H]    5.027
C-H   CN=C(CS(C)(=O)=O)c1cc[c]s1 + hydrogen atom, [H]    5.095